Distorted molecules, computed positions (Å) and forces (eV/Å, ±0.009). Atoms in the order of the SMILES, hydrogens last

## NC(=O)N(CCO)C(=O)O

Energy above the relaxed shape: 0.349 eV

Positions:
N1 0.448 -0.696 1.923
C2 0.445 0.526 1.364
O3 0.460 1.556 2.118
N4 0.365 0.682 0.007
C5 0.670 -0.478 -0.829
C6 -0.628 -1.205 -1.276
O7 -1.146 -1.919 -0.130
C8 0.095 1.908 -0.660
O9 0.007 1.938 -1.854
O10 0.016 2.948 0.073
H11 0.404 -0.694 2.910
H12 -0.039 -1.381 1.434
H13 1.111 -0.133 -1.716
H14 1.299 -1.146 -0.308
H15 -0.355 -1.884 -2.100
H16 -1.345 -0.493 -1.647
H17 -2.061 -2.168 -0.374
H18 0.184 2.672 1.033

Forces:
N1 1.056 0.940 -0.555
C2 -0.588 3.226 2.117
O3 0.129 -1.508 -1.211
N4 0.489 -1.364 0.015
C5 -2.848 0.109 -0.306
C6 1.317 -0.329 0.538
O7 -0.902 0.022 -1.075
C8 0.601 -0.767 -0.601
O9 -0.177 -0.509 -0.714
O10 -0.191 1.241 1.875
H11 -0.063 0.104 0.724
H12 -0.880 -1.582 -0.785
H13 0.866 0.536 -1.047
H14 0.729 -0.626 0.539
H15 -0.195 -0.024 0.369
H16 -0.228 0.365 -0.057
H17 0.900 0.116 0.507
H18 -0.016 0.048 -0.332

Bond to hydrogen, length, relaxed length, force on H away from its neighbour:
N1–H11 0.988 1.004 0.726
N1–H12 0.972 1.010 1.950
C5–H13 1.049 1.086 1.426
C5–H14 1.055 1.088 1.097
C6–H15 1.102 1.092 -0.309
C6–H16 1.076 1.090 0.413
O7–H17 0.979 0.958 -0.997
O10–H18 1.013 0.991 -0.330

## C#CC(=O)COC(C)=O

Energy above the relaxed shape: 1.026 eV

Positions:
C1 -2.998 2.091 -1.453
C2 -2.172 1.562 -0.752
C3 -1.130 0.930 0.044
O4 -1.285 0.625 1.200
C5 0.088 0.514 -0.646
O6 1.142 0.109 0.118
C7 0.940 -1.214 0.349
C8 1.939 -1.738 1.330
O9 0.070 -1.843 -0.189
H10 -3.748 2.554 -2.048
H11 0.566 1.672 -1.018
H12 -0.039 0.103 -1.591
H13 2.947 -1.538 0.974
H14 1.811 -1.218 2.277
H15 1.789 -2.802 1.463

Forces:
C1 -0.042 0.007 0.001
C2 0.306 0.172 -0.046
C3 -0.888 -1.287 0.476
O4 -0.321 0.414 0.773
C5 2.252 7.427 -2.153
O6 -0.330 -1.717 0.589
C7 0.794 -0.879 0.799
C8 -0.026 -0.094 -0.031
O9 0.081 0.082 0.113
H10 0.010 -0.023 0.016
H11 -1.519 -2.694 0.778
H12 -0.335 -1.392 -1.337
H13 0.006 0.005 -0.005
H14 -0.013 0.003 0.006
H15 0.023 -0.024 0.020

Bond to hydrogen, length, relaxed length, force on H away from its neighbour:
C1–H10 1.063 1.063 -0.026
C5–H11 1.307 1.090 -3.164
C5–H12 1.038 1.090 1.809
C8–H13 1.088 1.088 0.008
C8–H14 1.088 1.088 0.008
C8–H15 1.083 1.083 0.023

## C[S@@](=O)c1ccc(-c2ccco2)s1

Energy above the relaxed shape: 2.309 eV

Positions:
C1 0.874 4.070 0.068
S2 1.665 2.910 -1.336
O3 3.181 3.041 -1.077
C4 1.188 1.381 -0.642
C5 1.991 0.330 -0.211
C6 1.288 -0.805 0.018
C7 -0.110 -0.677 -0.234
C8 -0.956 -1.662 0.039
C9 -2.342 -1.785 0.016
C10 -2.825 -3.061 0.335
C11 -1.713 -3.727 0.659
O12 -0.576 -2.885 0.582
S13 -0.522 0.922 -0.682
H14 -0.176 3.779 -0.073
H15 1.141 5.053 -0.171
H16 1.415 3.627 1.063
H17 3.080 0.592 -0.088
H18 1.733 -1.637 0.444
H19 -2.991 -0.998 -0.508
H20 -3.917 -3.525 0.334
H21 -1.467 -4.754 1.226

Forces:
C1 1.313 -4.424 0.835
S2 2.526 1.873 1.957
O3 -2.345 -0.452 -0.656
C4 -1.097 -0.667 0.241
C5 1.814 3.727 -0.797
C6 -2.477 0.034 -0.329
C7 5.082 2.272 0.187
C8 -6.151 -5.411 2.193
C9 -1.590 3.723 -3.012
C10 -2.358 -1.284 0.135
C11 3.134 -2.157 2.437
O12 0.150 -0.855 -0.402
S13 1.049 0.063 -0.346
H14 0.167 0.573 0.657
H15 0.241 1.337 -0.305
H16 -1.580 1.258 -2.448
H17 -1.264 -0.855 -0.162
H18 0.410 -1.717 0.500
H19 0.975 -1.106 1.104
H20 2.704 1.437 -0.032
H21 -0.705 2.636 -1.759

Bond to hydrogen, length, relaxed length, force on H away from its neighbour:
C1–H14 1.099 1.089 -0.396
C1–H15 1.046 1.088 1.387
C1–H16 1.216 1.088 -3.164
C5–H17 1.127 1.079 -1.438
C6–H18 1.035 1.080 1.762
C9–H19 1.147 1.076 -1.815
C10–H20 1.186 1.076 -3.051
C11–H21 1.199 1.074 -3.235

## C=C=CC[Si](C)(C)C

Energy above the relaxed shape: 0.270 eV

Positions:
C1 -3.670 0.733 -0.407
C2 -2.464 1.141 -0.127
C3 -1.216 1.491 0.089
C4 -0.078 1.071 -0.772
Si5 0.959 -0.302 0.026
C6 1.437 0.198 1.781
C7 -0.184 -1.821 0.143
C8 2.446 -0.641 -1.044
H9 -4.079 -0.221 0.021
H10 -4.350 1.381 -1.005
H11 -0.987 2.069 0.943
H12 0.599 1.961 -0.925
H13 -0.412 0.747 -1.748
H14 0.574 0.409 2.412
H15 2.096 1.105 1.774
H16 2.063 -0.585 2.246
H17 -0.465 -2.162 -0.894
H18 -1.102 -1.621 0.712
H19 0.384 -2.662 0.628
H20 3.078 -1.501 -0.600
H21 2.149 -0.962 -2.025
H22 3.088 0.235 -1.075

Forces:
C1 -1.276 -0.301 0.075
C2 0.509 -0.031 0.059
C3 -0.760 -0.594 -0.678
C4 1.332 0.853 0.101
Si5 -0.997 -0.317 0.427
C6 1.101 0.465 -0.270
C7 0.731 -0.577 -0.580
C8 1.011 -1.401 1.486
H9 0.446 1.052 -0.558
H10 0.513 -0.684 0.474
H11 0.155 0.581 0.851
H12 -0.558 -0.761 0.015
H13 -0.123 -0.097 -0.252
H14 0.049 -0.102 -0.034
H15 -0.613 -0.566 -0.030
H16 -0.429 0.169 -0.091
H17 0.176 0.278 0.993
H18 0.309 -0.041 -0.163
H19 -0.638 0.663 -0.381
H20 -0.958 1.296 -0.614
H21 -0.055 0.043 -0.578
H22 0.076 0.069 -0.251

Bond to hydrogen, length, relaxed length, force on H away from its neighbour:
C1–H9 1.123 1.081 -1.269
C1–H10 1.114 1.082 -0.966
C3–H11 1.056 1.086 1.040
C4–H12 1.129 1.094 -0.937
C4–H13 1.081 1.091 0.295
C6–H14 1.090 1.092 -0.078
C6–H15 1.121 1.092 -0.818
C6–H16 1.105 1.090 -0.401
C7–H17 1.127 1.091 -1.042
C7–H18 1.098 1.091 -0.350
C7–H19 1.125 1.091 -0.982
C8–H20 1.156 1.091 -1.724
C8–H21 1.074 1.091 0.530
C8–H22 1.087 1.091 0.108

## C=C(C)C(=O)CCC(=O)c1ccc(F)cc1

Energy above the relaxed shape: 2.069 eV

Positions:
C1 3.132 -0.941 2.866
C2 3.186 0.344 2.227
C3 4.214 1.374 2.564
C4 2.115 0.686 1.316
O5 2.078 1.784 0.799
C6 1.138 -0.401 0.942
C7 0.075 0.160 -0.017
C8 -1.103 -0.917 -0.339
O9 -1.115 -1.939 0.202
C10 -2.124 -0.478 -1.367
C11 -2.166 0.729 -1.936
C12 -3.214 1.064 -2.821
C13 -4.085 0.068 -3.134
F14 -5.052 0.286 -3.956
C15 -4.045 -1.145 -2.542
C16 -3.122 -1.445 -1.599
H17 4.102 -1.166 3.532
H18 2.483 -1.664 2.679
H19 4.718 1.737 1.628
H20 4.954 1.004 3.220
H21 3.756 2.234 2.942
H22 0.544 -0.635 1.889
H23 1.564 -1.223 0.573
H24 -0.509 1.035 0.422
H25 0.534 0.468 -0.957
H26 -1.370 1.462 -1.680
H27 -3.260 2.023 -3.329
H28 -4.841 -1.998 -2.768
H29 -2.957 -2.503 -1.115

Forces:
C1 6.212 6.034 0.545
C2 -0.032 -3.818 2.735
C3 0.391 -0.504 -2.477
C4 0.095 -0.293 -0.973
O5 -0.180 0.541 -0.057
C6 -4.175 3.891 2.384
C7 -1.827 -0.499 -0.031
C8 2.286 5.815 -1.999
O9 -0.412 -4.304 2.082
C10 0.052 -3.104 2.242
C11 0.394 2.905 -0.812
C12 1.449 0.538 0.049
C13 0.432 0.716 0.680
F14 -1.794 0.638 -1.846
C15 -2.772 -4.616 0.249
C16 1.928 -1.682 0.760
H17 -2.559 0.277 -1.353
H18 -2.763 -2.806 -0.734
H19 -0.391 -0.454 0.729
H20 0.666 -0.401 0.764
H21 -0.742 1.289 0.819
H22 1.013 -0.191 -1.051
H23 1.763 -3.278 -1.270
H24 1.128 -0.854 -0.486
H25 -0.165 0.177 0.061
H26 -0.837 -0.468 -0.397
H27 -0.055 -0.168 0.217
H28 1.610 2.271 0.131
H29 -0.715 2.352 -0.960

Bond to hydrogen, length, relaxed length, force on H away from its neighbour:
C1–H17 1.198 1.081 -2.876
C1–H18 0.989 1.080 4.002
C3–H19 1.123 1.090 -0.930
C3–H20 1.056 1.088 1.082
C3–H21 1.045 1.089 1.682
C6–H22 1.142 1.091 -1.359
C6–H23 0.997 1.092 3.927
C7–H24 1.140 1.092 -1.421
C7–H25 1.090 1.092 -0.072
C11–H26 1.112 1.080 -0.999
C12–H27 1.086 1.080 -0.247
C15–H28 1.188 1.080 -2.733
C16–H29 1.175 1.080 -2.613

## CS(=O)(=O)C/N=C/[C@@H]1CO1

Energy above the relaxed shape: 0.161 eV

Positions:
C1 0.718 -2.405 1.330
S2 -0.456 -2.160 0.038
O3 -0.706 -3.413 -0.610
O4 -1.544 -1.383 0.559
C5 0.421 -1.131 -1.139
N6 0.807 0.113 -0.526
C7 0.026 1.095 -0.729
C8 0.269 2.396 -0.086
C9 -0.882 3.206 0.330
O10 -0.157 3.528 -0.851
H11 1.044 -1.434 1.689
H12 1.548 -2.991 0.946
H13 0.192 -2.951 2.110
H14 1.379 -1.750 -1.501
H15 -0.293 -1.035 -1.965
H16 -0.856 1.032 -1.374
H17 1.214 2.505 0.428
H18 -1.881 2.823 0.166
H19 -0.757 3.897 1.152

Forces:
C1 -0.013 -0.026 -0.015
S2 0.087 -0.087 0.009
O3 -0.016 0.022 0.012
O4 0.019 0.008 -0.033
C5 1.951 -1.187 -0.710
N6 0.055 -0.098 -0.025
C7 -0.015 -0.003 -0.040
C8 -0.013 -0.015 0.010
C9 -0.011 -0.007 -0.001
O10 0.004 -0.003 -0.007
H11 0.007 0.023 0.008
H12 -0.010 0.013 0.003
H13 0.001 -0.001 0.003
H14 -2.145 1.372 0.803
H15 0.078 -0.033 -0.032
H16 0.009 0.010 0.008
H17 0.001 0.002 -0.003
H18 0.007 0.003 -0.001
H19 0.002 0.008 0.010

Bond to hydrogen, length, relaxed length, force on H away from its neighbour:
C1–H11 1.085 1.085 0.025
C1–H12 1.086 1.086 -0.016
C1–H13 1.088 1.088 0.002
C5–H14 1.197 1.088 -2.670
C5–H15 1.096 1.096 -0.030
C7–H16 1.094 1.094 -0.013
C8–H17 1.081 1.081 0.000
C9–H18 1.082 1.082 -0.007
C9–H19 1.081 1.081 0.013

## CP(C)(=O)C[C@@H]1CO1

Energy above the relaxed shape: 5.046 eV

Positions:
C1 1.278 -1.517 -0.504
P2 0.501 -0.631 1.013
C3 -0.763 -1.717 1.913
O4 1.629 0.037 1.874
C5 -0.577 0.514 0.100
C6 0.391 1.728 -0.651
C7 -0.432 2.384 -1.914
O8 0.634 1.221 -2.201
H9 0.357 -1.984 -0.995
H10 1.829 -0.866 -0.937
H11 1.860 -2.342 -0.065
H12 -1.261 -2.165 0.945
H13 -1.184 -1.209 2.612
H14 -0.124 -2.541 2.144
H15 -1.442 0.082 -0.529
H16 -1.209 1.263 0.805
H17 1.018 2.136 0.223
H18 -1.348 1.955 -2.090
H19 0.014 3.183 -2.157

Forces:
C1 -5.926 -5.423 5.377
P2 2.480 1.246 0.783
C3 4.452 -3.313 -8.484
O4 -3.182 -1.516 -1.992
C5 -1.060 4.293 -0.005
C6 -4.465 -2.899 -2.555
C7 3.477 -8.541 5.074
O8 -0.853 2.859 3.571
H9 1.624 0.897 -0.120
H10 3.293 4.289 -3.428
H11 0.010 0.272 -0.330
H12 -0.257 1.203 2.240
H13 -3.152 2.733 4.182
H14 0.159 -0.590 1.263
H15 1.902 0.356 0.485
H16 1.485 -1.868 -0.844
H17 -0.045 -0.211 -2.378
H18 -2.078 0.048 -0.427
H19 2.135 6.165 -2.412

Bond to hydrogen, length, relaxed length, force on H away from its neighbour:
C1–H9 1.143 1.089 -1.623
C1–H10 0.956 1.087 6.368
C1–H11 1.101 1.090 -0.330
C3–H12 1.177 1.089 -2.191
C3–H13 0.961 1.088 5.866
C3–H14 1.068 1.089 0.824
C5–H15 1.153 1.092 -1.824
C5–H16 1.207 1.092 -2.429
C6–H17 1.150 1.085 -1.906
C7–H18 1.027 1.083 1.907
C7–H19 0.947 1.082 6.828

## CN=C=S

Energy above the relaxed shape: 0.269 eV

Positions:
C1 0.434 -0.573 -0.645
N2 0.029 0.007 0.642
C3 -0.555 0.897 1.144
S4 -1.248 2.109 1.953
H5 0.953 0.089 -1.295
H6 -0.515 -1.025 -1.124
H7 0.951 -1.524 -0.491

Forces:
C1 -2.734 -2.334 0.688
N2 1.036 -1.223 -1.731
C3 -0.824 1.975 1.177
S4 0.432 -1.027 -0.645
H5 0.284 0.604 -0.227
H6 1.198 1.369 0.390
H7 0.609 0.637 0.348

Bond to hydrogen, length, relaxed length, force on H away from its neighbour:
C1–H5 1.063 1.088 0.654
C1–H6 1.155 1.086 -1.682
C1–H7 1.093 1.084 -0.217